# Reaction energies (computed, isolated molecules, 298.15 K, from a machine-learned potential, ±0.02 eV)

reaction: type, ΔH (eV)
COC(=S)CCC(C)=O + NO → COC(=S)CCC(C)=NO + O: oxime formation, -0.386
COC(=S)CCC(C)=O + CN → CN=C(C)CCC(=S)OC + O: imine formation with methylamine, 0.052
COC(=S)CCC(C)=O + C → CCCC(C)=O + COC=S: exchange of groups with methane, 0.446
COC(=S)CCC(C)=O + ClCl → COC(=S)CC(Cl)C(C)=O + Cl: chlorination of a saturated carbon, -1.095
COC(=S)CCC(C)=O + ClCl → COC(=S)C(Cl)CC(C)=O + Cl: chlorination of a saturated carbon, -1.152
COC(=S)CCC(C)=O + O → COC(=S)CCC(C)(O)O: hydration of the carbonyl group, -0.166
COC(=S)CCC(C)=O + C#N → COC(=S)CCC(C)(O)C#N: addition of hydrogen cyanide to the carbonyl group, -0.431
COC(=S)CCC(C)=O + CO → COC(=S)CCC(C)(O)OC: addition of methanol to the carbonyl group, -0.265
COC(=S)CCO → C=CC(=S)OC + O: loss of water, 0.408
COC(=S)CCO + ClCl → COC(=S)CC(O)Cl + Cl: chlorination of a saturated carbon, -1.365
COC(=S)CCO + ClCl → COC(=S)C(Cl)CO + Cl: chlorination of a saturated carbon, -1.108
COC(=S)CCO + C → CCO + COC(C)=S: exchange of groups with methane, 0.193
COC(=S)CCO → COC(=S)CC=O + [H][H]: loss of hydrogen from the alcohol, 0.901
COC(=S)CCO + C → CCCO + COC=S: exchange of groups with methane, 0.469
COC(=S)CF + ClCl → COC(=S)C(F)Cl + Cl: chlorination of a saturated carbon, -1.223
COC(=S)CF + ClCl → FCC(=S)OCCl + Cl: chlorination of a saturated carbon, -1.161
COC(=S)CF + C → CCF + COC=S: exchange of groups with methane, 0.138
COC(=S)CF + C → CF + COC(C)=S: exchange of groups with methane, 0.033